# Computed reaction enthalpies from bond strengths (isolated molecules, 298.15 K, bond dissociation enthalpies in kJ/mol, machine-learned potential, ±3 kJ/mol)

CC(O)C(=O)Cc1ccc([N+](=O)[O-])cc1 + O -> CC(O)O + O=CCc1ccc([N+](=O)[O-])cc1: ΔH 46 kJ/mol
  broken: C-C in CC(O)C(=O)Cc1ccc([N+](=O)[O-])cc1 342, O-H in O 496
  formed: C-O in CC(O)O 419, C-H in O=CCc1ccc([N+](=O)[O-])cc1 373